Conformers of O=S(=O)(Nc1cncc2ccccc12)c1cccs1 (computed, isolated molecules, atoms numbered as in the SMILES, hydrogens last, ±0.004 eV)

conformer: shape | ΔE (eV)
1: O1-S2-N4-C5 56°; S2-N4-C5-C6 94°; O1-S2-C15-C16 -24° | 0.000
2: O1-S2-N4-C5 -56°; S2-N4-C5-C6 76°; O1-S2-C15-C16 32° | 0.001
3: O1-S2-N4-C5 56°; S2-N4-C5-C6 95°; O1-S2-C15-C16 160° | 0.011
4: O1-S2-N4-C5 172°; S2-N4-C5-C6 77°; O1-S2-C15-C16 -19° | 0.011
5: O1-S2-N4-C5 166°; S2-N4-C5-C6 93°; O1-S2-C15-C16 -143° | 0.086